Relaxed molecules: computed positions (Å); atoms in no particular order

atom  x (Å)   y (Å)   z (Å)
C1    -0.327  -1.705  1.478
H2    -0.931  0.705   -3.447
H3    -1.910  -1.271  0.456
C4    1.151   1.740   0.538
H5    0.814   2.738   0.297
H6    -0.029  -0.016  2.757
H7    0.631   2.050   -2.228
H8    2.044   1.690   1.143
C9    0.342   1.094   -1.809
C10   0.342   -0.377  1.796
C11   0.113   0.677   0.745
H12   1.708   -0.085  -0.575
S13   -1.053  -1.233  -1.978
C14   0.947   0.687   -0.517
H15   -2.031  -1.375  -2.878
H16   -0.154  -2.410  2.290
H17   -0.915  0.992   0.617
H18   1.417   -0.548  1.906
C19   -0.530  0.360   -2.505
O20   -1.733  -1.584  1.347
H21   0.106   -2.133  0.569

Bonds of each atom but hydrogen, with their lengths:
C1: C10 1.521, H16 1.089, O20 1.417, H21 1.094
C4: H5 1.081, H8 1.080, C11 1.500, C14 1.504
C9: H7 1.083, C14 1.484, C19 1.335
C10: C1 1.521, H6 1.092, C11 1.506, H18 1.094
C11: C4 1.500, C10 1.506, C14 1.513, H17 1.083
S13: H15 1.337, C19 1.758
C14: C4 1.504, C9 1.484, C11 1.513, H12 1.086
C19: H2 1.080, C9 1.335, S13 1.758
O20: C1 1.417, H3 0.961

Double bond: C9=C19

C9=C19 Z: C14 and S13 on the same side

SMILES: OCC[C@H]1C[C@@H]1/C=C\S

Atoms in the order of the SMILES: O20, C1, C10, C11, C4, C14, C9, C19, S13

atom  x (Å)   y (Å)   z (Å)
C1    0.842   -0.515  -1.174
C2    1.714   1.707   -0.793
H3    2.637   3.418   -0.216
O4    -1.036  -2.326  4.158
C5    -0.459  -0.068  -0.952
O6    -2.349  -1.273  1.219
C7    0.412   2.154   -0.567
C8    -0.658  1.273   -0.642
O9    -0.299  -0.976  2.606
C10   1.916   0.359   -1.100
H11   -1.542  -1.703  -1.853
H12   -1.659  1.637   -0.451
O13   -2.327  -2.018  2.410
O14   -1.003  -2.921  0.405
H15   2.920   -0.002  -1.282
H16   3.676   2.174   -0.578
N17   2.786   2.598   -0.779
H18   -2.562  -0.496  -1.046
N19   -1.056  -1.725  3.132
H20   1.019   -1.558  -1.400
C21   -1.619  -1.036  -0.997
H22   0.238   3.197   -0.331
C23   -1.592  -1.902  0.231

Bonds of each atom but hydrogen, with their lengths:
C1: C5 1.393, C10 1.387, H20 1.082
C2: C7 1.395, C10 1.397, N17 1.394
O4: N19 1.189
C5: C1 1.393, C8 1.391, C21 1.512
O6: O13 1.405, C23 1.395
C7: C2 1.395, C8 1.388, H22 1.083
C8: C5 1.391, C7 1.388, H12 1.082
O9: N19 1.188
C10: C1 1.387, C2 1.397, H15 1.082
O13: O6 1.405, N19 1.491
O14: C23 1.190
N17: C2 1.394, H3 1.006, H16 1.006
N19: O4 1.189, O9 1.188, O13 1.491
C21: C5 1.512, H11 1.088, H18 1.088, C23 1.503
C23: O6 1.395, O14 1.190, C21 1.503

Double bonds: O9=N19, O14=C23
Aromatic bonds: C1:C5, C1:C10, C2:C7, C2:C10, C5:C8, C7:C8

SMILES: Nc1ccc(CC(=O)OO[N+](=O)[O-])cc1

Atoms in the order of the SMILES: N17, C2, C7, C8, C5, C21, C23, O14, O6, O13, N19, O9, O4, C1, C10

atom  x (Å)   y (Å)   z (Å)
C1    0.390   -0.118  -0.239
N2    0.963   -0.786  -1.330
H3    -3.400  0.728   1.086
H4    -0.285  1.326   2.070
C5    1.790   -0.290  -2.300
H6    -2.393  -2.487  1.923
H7    -1.553  -1.497  3.096
H8    0.782   -1.777  -1.325
H9    1.417   1.662   -0.513
C10   0.317   1.839   1.335
H11   3.189   -1.028  -3.712
C12   0.712   3.097   1.578
C13   -1.762  -0.593  1.168
H14   -2.047  1.045   -0.137
C15   -2.269  -1.465  2.274
C16   0.720   1.143   0.129
C17   -2.437  0.453   0.679
H18   0.437   3.602   2.491
O19   -0.275  -2.253  0.452
H20   1.503   -1.322  -4.141
H21   2.273   -2.321  -2.902
O22   2.129   0.876   -2.372
C23   2.219   -1.318  -3.320
H24   1.319   3.639   0.865
C25   -0.519  -1.055  0.494
H26   -3.219  -1.094  2.650

Bonds of each atom but hydrogen, with their lengths:
C1: N2 1.402, C16 1.354, C25 1.497
N2: C1 1.402, C5 1.368, H8 1.007
C5: N2 1.368, O22 1.216, C23 1.510
C10: H4 1.080, C12 1.341, C16 1.450
C12: C10 1.341, H18 1.079, H24 1.082
C13: C15 1.497, C17 1.337, C25 1.488
C15: H6 1.088, H7 1.091, C13 1.497, H26 1.087
C16: C1 1.354, H9 1.080, C10 1.450
C17: H3 1.081, C13 1.337, H14 1.081
O19: C25 1.223
O22: C5 1.216
C23: C5 1.510, H11 1.086, H20 1.089, H21 1.088
C25: C1 1.497, C13 1.488, O19 1.223

Double bonds: C1=C16, C5=O22, C10=C12, C13=C17, O19=C25

C16=C1 E: C10 and N2 on opposite sides

SMILES: C=C/C=C(/NC(C)=O)C(=O)C(=C)C

Atoms in the order of the SMILES: C12, C10, C16, C1, N2, C5, C23, O22, C25, O19, C13, C17, C15

atom  x (Å)   y (Å)   z (Å)
H1    2.313   3.328   1.578
C2    0.373   0.371   -1.143
H3    1.378   0.111   -1.470
H4    -1.483  0.975   -2.050
F5    0.069   1.434   -3.240
C6    -0.173  -0.704  -0.242
H7    -1.825  0.483   0.448
H8    1.217   3.938   0.305
H9    1.379   -2.109  -0.701
C10   1.394   3.148   1.032
H11   0.429   -3.910  0.716
Cl12  -1.878  -3.959  2.363
H13   0.552   3.139   1.723
H14   -2.766  -1.313  1.873
O15   0.414   1.638   -0.474
C16   -1.336  -0.482  0.493
C17   -0.061  -2.950  0.642
C18   -1.223  -2.709  1.362
O19   2.346   1.004   0.489
C20   -0.519  0.561   -2.346
C21   0.461   -1.939  -0.155
H22   -0.668  -0.396  -2.846
C23   1.475   1.820   0.345
C24   -1.866  -1.480  1.300

Bonds of each atom but hydrogen, with their lengths:
C2: H3 1.088, C6 1.505, O15 1.433, C20 1.510
F5: C20 1.381
C6: C2 1.505, C16 1.394, C21 1.391
C10: H1 1.084, H8 1.088, H13 1.089, C23 1.497
Cl12: C18 1.730
O15: C2 1.433, C23 1.353
C16: C6 1.394, H7 1.083, C24 1.389
C17: H11 1.080, C18 1.388, C21 1.389
C18: Cl12 1.730, C17 1.388, C24 1.388
O19: C23 1.202
C20: C2 1.510, H4 1.090, F5 1.381, H22 1.090
C21: C6 1.391, H9 1.082, C17 1.389
C23: C10 1.497, O15 1.353, O19 1.202
C24: H14 1.080, C16 1.389, C18 1.388

Double bond: O19=C23
Aromatic bonds: C6:C16, C6:C21, C16:C24, C17:C18, C17:C21, C18:C24

C2 [C@H]: H3, C20, C6 anticlockwise seen from O15

SMILES: CC(=O)O[C@H](CF)c1ccc(Cl)cc1

Atoms in the order of the SMILES: C10, C23, O19, O15, C2, C20, F5, C6, C16, C24, C18, Cl12, C17, C21

atom  x (Å)   y (Å)   z (Å)
C1    0.049   -0.681  -0.630
H2    -2.151  2.369   -0.478
O3    -2.489  -0.379  1.826
H4    -0.089  1.899   3.293
H5    2.306   1.661   1.357
O6    1.198   -2.201  -2.592
C7    1.127   -2.698  -1.480
C8    1.713   2.166   0.595
H9    2.071   1.843   -0.383
H10   0.784   -0.110  -1.196
H11   -1.380  -1.563  -2.031
H12   2.633   -4.185  -1.567
C13   -0.350  -0.060  0.703
H14   -1.058  3.748   -0.388
Si15  -0.107  1.829   0.823
C16   -1.807  -0.418  0.841
H17   0.993   -4.801  -1.714
H18   -0.717  2.439   -1.512
C19   -1.288  -0.704  -1.375
H20   -1.724  2.084   2.667
C21   -1.101  2.665   -0.516
H22   -0.595  3.447   2.614
C23   -0.683  2.365   2.506
H24   1.909   3.236   0.680
O25   -2.303  -0.792  -0.365
N26   0.585   -2.015  -0.437
H27   1.610   -4.327  -0.121
H28   0.483   -2.465  0.456
H29   0.201   -0.476  1.550
H30   -1.442  0.211   -1.946
C31   1.622   -4.089  -1.182

Bonds of each atom but hydrogen, with their lengths:
C1: H10 1.089, C13 1.524, C19 1.531, N26 1.451
O3: C16 1.199
O6: C7 1.220
C7: O6 1.220, N26 1.359, C31 1.506
C8: H5 1.090, H9 1.090, Si15 1.865, H24 1.091
C13: C1 1.524, Si15 1.908, C16 1.507, H29 1.093
Si15: C8 1.865, C13 1.908, C21 1.865, C23 1.858
C16: O3 1.199, C13 1.507, O25 1.357
C19: C1 1.531, H11 1.085, O25 1.435, H30 1.089
C21: H2 1.092, H14 1.091, Si15 1.865, H18 1.091
C23: H4 1.091, Si15 1.858, H20 1.090, H22 1.091
O25: C16 1.357, C19 1.435
N26: C1 1.451, C7 1.359, H28 1.005
C31: C7 1.506, H12 1.086, H17 1.089, H27 1.087

Double bonds: O3=C16, O6=C7

SMILES: CC(=O)N[C@H]1COC(=O)[C@@H]1[Si](C)(C)C

Atoms in the order of the SMILES: C31, C7, O6, N26, C1, C19, O25, C16, O3, C13, Si15, C8, C21, C23

atom  x (Å)   y (Å)   z (Å)
C1    -0.351  0.833   0.325
C2    2.391   -0.372  1.094
C3    -1.559  1.527   0.087
C4    1.941   -1.391  0.206
S5    -1.704  -0.599  -1.309
C6    -2.388  0.867   -0.779
C7    -0.276  -0.356  -0.370
H8    0.429   1.192   0.978
H9    -1.804  2.476   0.539
H10   2.615   -2.221  0.056
H11   0.545   -2.211  -1.079
C12   0.756   -1.367  -0.433
N13   2.767   0.453   1.816
H14   -3.361  1.170   -1.128

Bonds of each atom but hydrogen, with their lengths:
C1: C3 1.413, C7 1.379, H8 1.079
C2: C4 1.425, N13 1.159
C3: C1 1.413, C6 1.369, H9 1.079
C4: C2 1.425, H10 1.080, C12 1.347
S5: C6 1.702, C7 1.726
C6: C3 1.369, S5 1.702, H14 1.077
C7: C1 1.379, S5 1.726, C12 1.446
C12: C4 1.347, C7 1.446, H11 1.084
N13: C2 1.159

Double bond: C4=C12
Triple bond: C2#N13
Aromatic bonds: C1:C3, C1:C7, C3:C6, S5:C6, S5:C7

C4=C12 Z: C2 and C7 on the same side

SMILES: N#C/C=C\c1cccs1

Atoms in the order of the SMILES: N13, C2, C4, C12, C7, C1, C3, C6, S5

atom  x (Å)   y (Å)   z (Å)
C1    -2.853  -1.730  2.912
H2    -0.447  -0.066  -0.847
N3    -3.859  -2.306  2.901
C4    0.233   0.137   1.839
H5    -0.166  0.290   -3.156
H6    1.940   -0.720  -3.456
H7    0.687   1.786   -3.546
H8    -1.502  -0.774  0.869
H9    1.826   1.120   0.913
O10   1.796   0.144   -3.848
C11   1.194   0.945   -1.651
C12   0.892   0.595   0.752
H13   2.129   1.460   -1.458
H14   -1.175  -0.853  3.915
C15   0.479   0.453   -0.629
C16   0.796   0.805   -3.084
C17   -1.020  -0.580  1.818
H18   0.669   0.313   2.815
C19   -1.617  -1.021  2.942

Bonds of each atom but hydrogen, with their lengths:
C1: N3 1.159, C19 1.425
N3: C1 1.159
C4: C12 1.351, C17 1.444, H18 1.083
O10: H6 0.960, C16 1.421
C11: H13 1.085, C15 1.341, C16 1.494
C12: C4 1.351, H9 1.083, C15 1.448
C15: H2 1.084, C11 1.341, C12 1.448
C16: H5 1.094, H7 1.090, O10 1.421, C11 1.494
C17: C4 1.444, H8 1.082, C19 1.347
C19: C1 1.425, H14 1.082, C17 1.347

Double bonds: C4=C12, C11=C15, C17=C19
Triple bond: C1#N3

C19=C17 E: C1 and C4 on opposite sides
C4=C12 Z: C17 and C15 on the same side
C15=C11 E: C12 and C16 on opposite sides

SMILES: N#C/C=C/C=C\C=C\CO

Atoms in the order of the SMILES: N3, C1, C19, C17, C4, C12, C15, C11, C16, O10

atom  x (Å)   y (Å)   z (Å)
C1    0.514   -1.417  -1.208
H2    0.253   -3.444  -1.078
H3    -3.555  0.866   -1.113
C4    0.286   1.046   -1.473
C5    -2.480  0.907   -1.211
C6    1.003   -1.933  0.094
H7    0.687   -1.929  2.218
H8    1.977   -2.402  0.082
C9    -0.468  2.211   -1.531
C10   -1.712  -0.252  -1.153
H11   -0.410  -0.907  1.322
O12   2.509   0.182   1.012
H13   -2.180  -1.213  -0.998
H14   1.853   1.563   3.026
H15   0.001   3.174   -1.672
N16   -0.093  -2.615  -0.612
H17   0.160   1.344   2.526
H18   1.363   1.103   -1.555
Cl19  -2.799  3.576   -1.470
H20   0.863   0.233   3.690
C21   -1.849  2.128   -1.399
H22   1.181   -1.566  -2.049
C23   -0.328  -0.192  -1.285
C24   1.514   -0.050  1.665
C25   1.081   0.832   2.806
C26   0.628   -1.241  1.369

Bonds of each atom but hydrogen, with their lengths:
C1: C6 1.483, N16 1.469, H22 1.084, C23 1.488
C4: C9 1.389, H18 1.082, C23 1.395
C5: H3 1.080, C10 1.392, C21 1.387
C6: C1 1.483, H8 1.081, N16 1.471, C26 1.498
C9: C4 1.389, H15 1.080, C21 1.390
C10: C5 1.392, H13 1.080, C23 1.392
O12: C24 1.213
N16: C1 1.469, H2 1.012, C6 1.471
Cl19: C21 1.733
C21: C5 1.387, C9 1.390, Cl19 1.733
C23: C1 1.488, C4 1.395, C10 1.392
C24: O12 1.213, C25 1.506, C26 1.514
C25: H14 1.086, H17 1.090, H20 1.090, C24 1.506
C26: C6 1.498, H7 1.094, H11 1.091, C24 1.514

Double bond: O12=C24
Aromatic bonds: C4:C9, C4:C23, C5:C10, C5:C21, C9:C21, C10:C23

SMILES: CC(=O)C[C@H]1N[C@H]1c1ccc(Cl)cc1

Atoms in the order of the SMILES: C25, C24, O12, C26, C6, N16, C1, C23, C10, C5, C21, Cl19, C9, C4